Calculated reaction enthalpies from bond strengths (gas phase, 298.15 K, bond dissociation enthalpies in kJ/mol, from a machine-learned potential, ±2 kJ/mol):

C[Si](C)(C)CC(=O)C(=O)CC1CO1 + Cl (hydrogen chloride) → C[Si](C)(CCl)CC(=O)C(=O)CC1CO1 + [H][H] (hydrogen)
Broken: C-H in C[Si](C)(C)CC(=O)C(=O)CC1CO1 425.3, Cl-H in Cl (hydrogen chloride) 431.1
Formed: C-Cl in C[Si](C)(CCl)CC(=O)C(=O)CC1CO1 341.5, H-H in [H][H] (hydrogen) 435.4
ΔH = 856.4 - 776.9 = 79.5 kJ/mol

NCC1(F)CCCCC1 + S (hydrogen sulfide) → NS + CC1(F)CCCCC1
Broken: N-C in NCC1(F)CCCCC1 365.4, S-H in S (hydrogen sulfide) 380.5
Formed: N-S in NS 278.6, C-H in CC1(F)CCCCC1 432.8
ΔH = 745.9 - 711.4 = 34.5 kJ/mol

NCC(N)C(=O)OCCO + O (water) → NCC(N)C(=O)O + OCCO (ethylene glycol)
Broken: C-O in NCC(N)C(=O)OCCO 413.1, O-H in O (water) 496.4
Formed: C-O in NCC(N)C(=O)O 460.7, O-H in OCCO (ethylene glycol) 441.6
ΔH = 909.5 - 902.3 = 7.2 kJ/mol

Brc1ccc2ccc(C3CC3)cc2n1 + ClCl (chlorine) → Clc1cc2ccc(Br)nc2cc1C1CC1 + Cl (hydrogen chloride)
Broken: C-H in Brc1ccc2ccc(C3CC3)cc2n1 469.8, Cl-Cl in ClCl (chlorine) 242.0
Formed: C-Cl in Clc1cc2ccc(Br)nc2cc1C1CC1 400.1, H-Cl in Cl (hydrogen chloride) 431.1
ΔH = 711.8 - 831.2 = -119.4 kJ/mol